Tautomeric equilibria (calculated, gas phase, 298.15 K, ±2 kJ/mol):

tautomer A: tautomer B | ΔH (A to B) (kJ/mol) | ΔG (A to B) (kJ/mol) | B at equilibrium (%)
COCCOC(O)=CN(C)C: COCCOC(=O)CN(C)C | -93.9 | -93.6 | >99